# Enthalpies of isomers, computed (isolated molecules, 298.15 K, machine-learned potential, ±0.6 kcal/mol)

## C10H13N3O2

isomer	relative enthalpy (kcal/mol)
CC(C)(C)c1coc(Cc2nnco2)n1	34.7
NN[C@@]1(C=O)NC[C@@H]1Oc1ccccc1	71.1
NC(=O)[C@@H]1CCc2nc(CCO)cnc21	0.0
O/N=C\N1CCO[C@@H]1Nc1ccccc1	63.0
O=C(Oc1cnccn1)[C@@H]1CCCCN1	20.3
O=C(c1nc[nH]n1)[C@@H]1CC[C@H]2OCC[C@H]21	27.7
O=C(C[C@@H]1NCCCO1)c1cnccn1	35.6
COc1ccc(Cc2cn[nH]c2CO)[nH]1	43.6
O=C(Oc1ccn[nH]1)N1C[C@@H]2CCC[C@@H]21	34.1
OCCc1nc2c([nH]1)C[C@@H]2/C=N/[C@H]1CO1	96.4
NC(=O)/C=C/c1ccc(NCCO)nc1	12.2

## C5H7NO3S

isomer	relative enthalpy (kcal/mol)
C[S@@](=O)[C@@H]1CC(=O)NC1=O	13.0
C[S@@](=O)[C@H]1C(=O)N[C@@H]1C=O	52.2
O=C1NC(=O)[C@@H](CO)[C@@H]1S	0.0
CO[C@@H]1C(=O)NC(=O)[C@H]1S	13.4
CC(=O)O[C@@H]1C(=O)N[C@@H]1S	21.4